Calculated isomers (isolated molecules, 298.15 K)

C20H33NS (±4 kJ/mol):

isomer: enthalpy above the lowest of these (kJ/mol)
C=C[C@@H]1CN[C@@H]2[C@@H](CS[C@]34CCCC[C@@H]3CCCC4)C[C@@H]2C1: 36
C1CS[C@@H]2CCC[C@@H](CN[C@@H]3CCC[C@H]4C[C@@H]5C[C@@H]5[C@@H]43)[C@@H]2C1: 0

C6H10F3N4P (±1 kJ/mol):

Cc1[nH]nnc1[P@@](C)[C@H](N)C(F)(F)F: 3
Cc1[nH]nnc1[P@@](C)[C@@H](N)C(F)(F)F: 0

C17H20N2O2S (±1.3 kJ/mol):

S[C@@H]1CCC[C@@H]2OCC[C@@]2(Cc2cccc3cnncc23)O1: 26
S[C@@H]1CCC[C@@H]2OCC[C@]2(Cc2cccc3cnncc23)O1: 18
S[C@@H]1CCC[C@H]2OCC[C@]2(Cc2cccc3cnncc23)O1: 28
S[C@@H]1CCC[C@H]2OCC[C@@]2(Cc2cccc3cnncc23)O1: 0

C7H14O3S (±2 kJ/mol):

C[C@@H]1CCC[C@@H](S(C)(=O)=O)O1: 56
CS(=O)(=O)[C@@H]1CCC[C@@H](O)C1: 23
CC(=O)[C@@H](C)CCS(C)(=O)=O: 29
C[C@@H](CS)OC(=O)CCCO: 0

C13H15NO2 (±1.1 kJ/mol):

C#CC/C(=N\Cc1ccc(OC)cc1)OC: 0
C#CC/C(=N/Cc1ccc(OC)cc1)OC: 18

C6H10BBrClNO6S2 (±1.2 kJ/mol):

N[C@@H](B(O)O)[C@@](Cl)(C=O)S(=O)(=O)[C@H]1CS[C@H](Br)O1: 8
N[C@@H](B(O)O)[C@](Cl)(C=O)S(=O)(=O)[C@@H]1CS[C@@H](Br)O1: 0
N[C@@H](B(O)O)[C@@](Cl)(C=O)S(=O)(=O)[C@H]1CS[C@@H](Br)O1: 12
N[C@@H](B(O)O)[C@@](Cl)(C=O)S(=O)(=O)[C@@H]1CS[C@@H](Br)O1: 18

C12H16FN3O2S (±1.2 kJ/mol):

CNCC[C@@H]1C[C@@H](F)S[C@@H]2c3c(C=O)n[nH]c3O[C@@H]12: 17
CNCC[C@@H]1C[C@@H](F)S[C@H]2c3c(C=O)n[nH]c3O[C@@H]12: 14
CNCC[C@@H]1C[C@@H](F)S[C@@H]2c3c(C=O)n[nH]c3O[C@H]12: 0
CNCC[C@@H]1C[C@@H](F)S[C@H]2c3c(C=O)n[nH]c3O[C@H]12: 26

C10H10FNO2 (±3 kJ/mol):

N#Cc1ccc([C@@H](O)[C@@H](O)CF)cc1: 115
N=C(CCC(=O)O)c1ccc(F)cc1: 42
O=C(/C=C/CF)OCc1ccncc1: 144
C=CC[C@@H](F)c1ccc([N+](=O)[O-])cc1: 389
CC(=O)NC(=O)Cc1ccc(F)cc1: 0
CC(=O)NCC(=O)c1cccc(F)c1: 34
Cc1ccc(/C=N/OC(=O)CF)cc1: 226
CC(=O)CC(=O)Nc1cccc(F)c1: 32
NCOC(=O)/C=C/c1ccc(F)cc1: 85
O=C(O)C/C=N/Cc1ccc(F)cc1: 82
O=[N+]([O-])c1ccc(/C=C/CCF)cc1: 381
CC(=O)[C@@H](/C=N\O)c1cccc(F)c1: 241